Conformers (computed, gas phase, atoms numbered as in the SMILES, hydrogens last, ±0.004 eV)

**CC(=O)O[C@@H]1C[C@H](C2CC2)CCC1=O**

| conformer | shape | relative energy (eV) |
| --- | --- | --- |
| 1 | C1-C2-O4-C5 -173°; C2-O4-C5-C6 -166°; C6-C7-C8-C9 153° | 0.000 |
| 2 | C1-C2-O4-C5 179°; C2-O4-C5-C6 -87°; C6-C7-C8-C9 83° | 0.069 |
| 3 | C1-C2-O4-C5 -172°; C2-O4-C5-C6 -166°; C6-C7-C8-C9 -154° | 0.075 |
| 4 | C1-C2-O4-C5 173°; C2-O4-C5-C6 71°; C6-C7-C8-C9 84° | 0.106 |
| 5 | C1-C2-O4-C5 180°; C2-O4-C5-C6 -86°; C6-C7-C8-C9 -151° | 0.145 |

**COc1cccc(S(C)(=O)=O)c1Br**

| conformer | shape | relative energy (eV) |
| --- | --- | --- |
| 1 | C1-O2-C3-C4 0°; C6-C7-S8-C9 112° | 0.000 |
| 2 | C1-O2-C3-C4 91°; C6-C7-S8-C9 112° | 0.091 |

**COCN(C)C(=O)CCC(C)=O**

| conformer | shape | relative energy (eV) |
| --- | --- | --- |
| 1 | C1-O2-C3-N4 -71°; O2-C3-N4-C5 -73°; C3-N4-C6-O7 -4°; N4-C6-C8-C9 -171°; C6-C8-C9-C10 65° | 0.000 |
| 2 | C1-O2-C3-N4 -177°; O2-C3-N4-C5 81°; C3-N4-C6-O7 170°; N4-C6-C8-C9 -178°; C6-C8-C9-C10 67° | 0.038 |
| 3 | C1-O2-C3-N4 177°; O2-C3-N4-C5 63°; C3-N4-C6-O7 -10°; N4-C6-C8-C9 180°; C6-C8-C9-C10 66° | 0.089 |
| 4 | C1-O2-C3-N4 180°; O2-C3-N4-C5 80°; C3-N4-C6-O7 168°; N4-C6-C8-C9 179°; C6-C8-C9-C10 179° | 0.090 |
| 5 | C1-O2-C3-N4 177°; O2-C3-N4-C5 66°; C3-N4-C6-O7 -10°; N4-C6-C8-C9 178°; C6-C8-C9-C10 -179° | 0.130 |

**FC(F)(F)O[C@H]1C=C[C@@H](S)C=C1**

| conformer | shape | relative energy (eV) |
| --- | --- | --- |
| 1 | F1-C2-O5-C6 -60°; C2-O5-C6-C7 118°; C8-C9-S10-H17 63° | 0.000 |
| 2 | F1-C2-O5-C6 -76°; C2-O5-C6-C7 -81°; C8-C9-S10-H17 63° | 0.063 |
| 3 | F1-C2-O5-C6 -179°; C2-O5-C6-C7 112°; C8-C9-S10-H17 -163° | 0.081 |
| 4 | F1-C2-O5-C6 75°; C2-O5-C6-C7 -51°; C8-C9-S10-H17 -160° | 0.165 |

**C/C=C\c1cccc(C(N)=O)c1**

| conformer | shape | relative energy (eV) |
| --- | --- | --- |
| 1 | C2-C3-C4-C5 -143°; C7-C8-C9-N10 -19°; C8-C9-N10-H21 -21° | 0.000 |
| 2 | C2-C3-C4-C5 141°; C7-C8-C9-N10 160°; C8-C9-N10-H21 -171° | 0.008 |
| 3 | C2-C3-C4-C5 39°; C7-C8-C9-N10 -21°; C8-C9-N10-H21 -172° | 0.013 |
| 4 | C2-C3-C4-C5 40°; C7-C8-C9-N10 160°; C8-C9-N10-H21 -22° | 0.015 |
| 5 | C2-C3-C4-C5 -40°; C7-C8-C9-N10 -18°; C8-C9-N10-H21 -171° | 0.016 |

**CN(B(O)O)c1nocc1/N=C\[C@@H]1Oc2nnoc2C[C@@H]1C(N)=O**

| conformer | shape | relative energy (eV) |
| --- | --- | --- |
| 1 | C1-N2-B3-O4 -169°; N2-B3-O4-H28 9°; N2-B3-O5-H29 -175°; C1-N2-C6-N7 146°; C9-C10-N11-C12 92°; hydrogen bond O4-H···N7 1.97 Å; hydrogen bond N23-H···O5 2.18 Å | 0.000 |
| 2 | C1-N2-B3-O4 -179°; N2-B3-O4-H28 1°; N2-B3-O5-H29 -180°; C1-N2-C6-N7 179°; C9-C10-N11-C12 50°; hydrogen bond O4-H···N7 1.85 Å | 0.034 |
| 3 | C1-N2-B3-O4 14°; N2-B3-O4-H28 -178°; N2-B3-O5-H29 11°; C1-N2-C6-N7 136°; C9-C10-N11-C12 130°; hydrogen bond O5-H···N7 2.06 Å | 0.191 |
| 4 | C1-N2-B3-O4 175°; N2-B3-O4-H28 15°; N2-B3-O5-H29 2°; C1-N2-C6-N7 -23°; C9-C10-N11-C12 86°; hydrogen bond O4-H···N11 1.88 Å | 0.219 |